# Bond lengths and angles, computed (gas phase, atoms numbered as in the SMILES, hydrogens last)

## CC(=O)[C@@H](N(C)C)N(c1cc(/C=N\O)ccn1)C1CCCC1

bond	length (Å)
C1-C2	1.505
C2=O3	1.210
C2-C4	1.536
C4-N5	1.450
N5-C6	1.457
N5-C7	1.457
C4-N8	1.459
N8-C9	1.376
C9:C10	1.414
C10:C11	1.388
C11-C12	1.469
C12=N13	1.281
N13-O14	1.396
C11:C15	1.403
C15:C16	1.379
C16:N17	1.335
N8-C18	1.462
C18-C19	1.553
C19-C20	1.539
C20-C21	1.533
C21-C22	1.526
N17:C9	1.340
C22-C18	1.536

angle	value (degrees)
C1-C2-O3	122.6
C1-C2-C4	114.3
O3-C2-C4	123.0
C2-C4-N5	114.0
C2-C4-N8	104.9
N5-C4-N8	110.5
C4-N5-C6	109.7
C4-N5-C7	111.0
C6-N5-C7	109.3
C4-N8-C9	120.6
C4-N8-C18	115.3
C9-N8-C18	124.1
N8-C9-C10	121.2
N8-C9-N17	117.1

## CC(=O)[C@@H](N)C(=O)NNC(C)(C)[C@@]1(Cl)CCS1

bond	length (Å)
C1-C2	1.497
C2=O3	1.211
C2-C4	1.539
C4-N5	1.452
C4-C6	1.536
C6=O7	1.226
C6-N8	1.342
N8-N9	1.405
N9-C10	1.483
C10-C11	1.522
C10-C12	1.525
C10-C13	1.549
C13-Cl14	1.812
C13-C15	1.544
C15-C16	1.537
C16-S17	1.831
S17-C13	1.826

angle	value (degrees)
C1-C2-O3	123.4
C1-C2-C4	117.7
O3-C2-C4	118.9
C2-C4-N5	111.8
C2-C4-C6	107.3
N5-C4-C6	112.1
C4-C6-O7	122.2
C4-C6-N8	113.8
O7-C6-N8	123.9
C6-N8-N9	120.1
N8-N9-C10	115.8
N9-C10-C11	109.0
N9-C10-C12	104.2
N9-C10-C13	112.2